Conformers (calculated, gas phase, atoms numbered as in the SMILES, hydrogens last, machine-learned potential, ±0.004 eV)

NCCc1cccc(Cc2ccccc2)c1:

| conformer | shape | energy above the lowest (eV) |
| --- | --- | --- |
| 1 | H17-N1-C2-C3 58°; N1-C2-C3-C4 -62°; C2-C3-C4-C5 -84°; C7-C8-C9-C10 130°; C8-C9-C10-C11 113° | 0.000 |
| 2 | H17-N1-C2-C3 -180°; N1-C2-C3-C4 -64°; C2-C3-C4-C5 99°; C7-C8-C9-C10 125°; C8-C9-C10-C11 -59° | 0.014 |
| 3 | H17-N1-C2-C3 -178°; N1-C2-C3-C4 -64°; C2-C3-C4-C5 96°; C7-C8-C9-C10 -56°; C8-C9-C10-C11 -65° | 0.015 |
| 4 | H17-N1-C2-C3 63°; N1-C2-C3-C4 -64°; C2-C3-C4-C5 99°; C7-C8-C9-C10 64°; C8-C9-C10-C11 61° | 0.017 |
| 5 | H17-N1-C2-C3 179°; N1-C2-C3-C4 64°; C2-C3-C4-C5 81°; C7-C8-C9-C10 68°; C8-C9-C10-C11 67° | 0.018 |

F[C@@H](COC(F)(F)F)Cc1ccccc1:

| conformer | shape | energy above the lowest (eV) |
| --- | --- | --- |
| 1 | F1-C2-C3-O4 70°; C2-C3-O4-C5 -177°; C3-O4-C5-F6 -178°; F1-C2-C9-C10 177°; C2-C9-C10-C11 100° | 0.000 |
| 2 | F1-C2-C3-O4 -177°; C2-C3-O4-C5 -178°; C3-O4-C5-F6 60°; F1-C2-C9-C10 -68°; C2-C9-C10-C11 78° | 0.020 |
| 3 | F1-C2-C3-O4 -68°; C2-C3-O4-C5 176°; C3-O4-C5-F6 59°; F1-C2-C9-C10 173°; C2-C9-C10-C11 -71° | 0.040 |
| 4 | F1-C2-C3-O4 -70°; C2-C3-O4-C5 171°; C3-O4-C5-F6 -61°; F1-C2-C9-C10 -71°; C2-C9-C10-C11 73° | 0.049 |
| 5 | F1-C2-C3-O4 -172°; C2-C3-O4-C5 -178°; C3-O4-C5-F6 61°; F1-C2-C9-C10 69°; C2-C9-C10-C11 94° | 0.059 |

NCC/C=N/CCc1ccccc1:

| conformer | shape | energy above the lowest (eV) |
| --- | --- | --- |
| 1 | H14-N1-C2-C3 71°; N1-C2-C3-C4 -67°; C2-C3-C4-N5 1°; C4-N5-C6-C7 109°; N5-C6-C7-C8 -65° | 0.000 |
| 2 | H14-N1-C2-C3 -76°; N1-C2-C3-C4 58°; C2-C3-C4-N5 99°; C4-N5-C6-C7 110°; N5-C6-C7-C8 -63° | 0.014 |
| 3 | H14-N1-C2-C3 57°; N1-C2-C3-C4 65°; C2-C3-C4-N5 3°; C4-N5-C6-C7 115°; N5-C6-C7-C8 -64° | 0.018 |
| 4 | H14-N1-C2-C3 60°; N1-C2-C3-C4 65°; C2-C3-C4-N5 -112°; C4-N5-C6-C7 106°; N5-C6-C7-C8 -66° | 0.066 |
| 5 | H14-N1-C2-C3 -168°; N1-C2-C3-C4 67°; C2-C3-C4-N5 120°; C4-N5-C6-C7 113°; N5-C6-C7-C8 -64° | 0.067 |

NCC/C=N\CCc1ccccc1:

| conformer | shape | energy above the lowest (eV) |
| --- | --- | --- |
| 1 | H14-N1-C2-C3 55°; N1-C2-C3-C4 63°; C2-C3-C4-N5 -147°; C4-N5-C6-C7 114°; N5-C6-C7-C8 -67° | 0.000 |
| 2 | H14-N1-C2-C3 178°; N1-C2-C3-C4 60°; C2-C3-C4-N5 -168°; C4-N5-C6-C7 107°; N5-C6-C7-C8 -69° | 0.003 |
| 3 | H14-N1-C2-C3 57°; N1-C2-C3-C4 -65°; C2-C3-C4-N5 112°; C4-N5-C6-C7 101°; N5-C6-C7-C8 -70° | 0.048 |
| 4 | H14-N1-C2-C3 -64°; N1-C2-C3-C4 180°; C2-C3-C4-N5 89°; C4-N5-C6-C7 107°; N5-C6-C7-C8 -70° | 0.082 |
| 5 | H14-N1-C2-C3 -67°; N1-C2-C3-C4 66°; C2-C3-C4-N5 -124°; C4-N5-C6-C7 96°; N5-C6-C7-C8 178° | 0.086 |